# Conformers, calculated (gas phase, atoms numbered as in the SMILES, hydrogens last, ±0.004 eV)

## CC(C)CNC(=O)Cc1ccc(Cl)cc1

{"conformer": "1", "shape": "C1-C2-C4-N5 63°; C2-C4-N5-C6 83°; C4-N5-C6-O7 4°; N5-C6-C8-C9 13°; C6-C8-C9-C10 85°", "delta_e_ev": 0.000}
{"conformer": "2", "shape": "C1-C2-C4-N5 63°; C2-C4-N5-C6 81°; C4-N5-C6-O7 4°; N5-C6-C8-C9 7°; C6-C8-C9-C10 -97°", "delta_e_ev": 0.001}
{"conformer": "3", "shape": "C1-C2-C4-N5 -62°; C2-C4-N5-C6 102°; C4-N5-C6-O7 4°; N5-C6-C8-C9 17°; C6-C8-C9-C10 80°", "delta_e_ev": 0.008}
{"conformer": "4", "shape": "C1-C2-C4-N5 -63°; C2-C4-N5-C6 -102°; C4-N5-C6-O7 -4°; N5-C6-C8-C9 -10°; C6-C8-C9-C10 97°", "delta_e_ev": 0.009}
{"conformer": "5", "shape": "C1-C2-C4-N5 58°; C2-C4-N5-C6 75°; C4-N5-C6-O7 13°; N5-C6-C8-C9 76°; C6-C8-C9-C10 62°", "delta_e_ev": 0.018}

## C=CC/C=C/OCC(=C)C(N)=O

{"conformer": "1", "shape": "C1-C2-C3-C4 117°; C2-C3-C4-C5 116°; C4-C5-O6-C7 -1°; C5-O6-C7-C8 180°; O6-C7-C8-C9 119°", "delta_e_ev": 0.000}
{"conformer": "2", "shape": "C1-C2-C3-C4 -9°; C2-C3-C4-C5 117°; C4-C5-O6-C7 4°; C5-O6-C7-C8 74°; O6-C7-C8-C9 -130°", "delta_e_ev": 0.002}
{"conformer": "3", "shape": "C1-C2-C3-C4 -9°; C2-C3-C4-C5 115°; C4-C5-O6-C7 0°; C5-O6-C7-C8 179°; O6-C7-C8-C9 119°", "delta_e_ev": 0.003}
{"conformer": "4", "shape": "C1-C2-C3-C4 -10°; C2-C3-C4-C5 118°; C4-C5-O6-C7 1°; C5-O6-C7-C8 -180°; O6-C7-C8-C9 -119°", "delta_e_ev": 0.006}
{"conformer": "5", "shape": "C1-C2-C3-C4 -11°; C2-C3-C4-C5 116°; C4-C5-O6-C7 0°; C5-O6-C7-C8 -76°; O6-C7-C8-C9 130°", "delta_e_ev": 0.026}

## N#Cc1ccc(CC(=O)C(=O)CO)cc1

{"conformer": "1", "shape": "C5-C6-C7-C8 100°; C6-C7-C8-O9 98°; C7-C8-C10-O11 -9°; C8-C10-C12-O13 179°; C10-C12-O13-H22 2°; hydrogen bond O13-H···O11 2.08 Å", "delta_e_ev": 0.000}
{"conformer": "2", "shape": "C5-C6-C7-C8 108°; C6-C7-C8-O9 5°; C7-C8-C10-O11 3°; C8-C10-C12-O13 180°; C10-C12-O13-H22 1°; hydrogen bond O13-H···O11 2.08 Å", "delta_e_ev": 0.039}
{"conformer": "3", "shape": "C5-C6-C7-C8 -101°; C6-C7-C8-O9 -107°; C7-C8-C10-O11 22°; C8-C10-C12-O13 43°; C10-C12-O13-H22 -68°; hydrogen bond O13-H···O9 2.18 Å", "delta_e_ev": 0.080}

## FC(F)/C=C/C=C/c1ccc(C(F)(F)F)cc1

{"conformer": "1", "shape": "F1-C2-C4-C5 121°; C4-C5-C6-C7 178°; C6-C7-C8-C9 170°; C10-C11-C12-F13 76°", "delta_e_ev": 0.000}
{"conformer": "2", "shape": "F1-C2-C4-C5 120°; C4-C5-C6-C7 31°; C6-C7-C8-C9 -166°; C10-C11-C12-F13 166°", "delta_e_ev": 0.129}
{"conformer": "3", "shape": "F1-C2-C4-C5 125°; C4-C5-C6-C7 31°; C6-C7-C8-C9 -167°; C10-C11-C12-F13 80°", "delta_e_ev": 0.155}

## FC(F)/C=C\C=C/c1ccc(C(F)(F)F)cc1

{"conformer": "1", "shape": "F1-C2-C4-C5 117°; C4-C5-C6-C7 -171°; C6-C7-C8-C9 42°; C10-C11-C12-F13 145°", "delta_e_ev": 0.000}
{"conformer": "2", "shape": "F1-C2-C4-C5 114°; C4-C5-C6-C7 170°; C6-C7-C8-C9 141°; C10-C11-C12-F13 95°", "delta_e_ev": 0.001}
{"conformer": "3", "shape": "F1-C2-C4-C5 -125°; C4-C5-C6-C7 -56°; C6-C7-C8-C9 -42°; C10-C11-C12-F13 24°", "delta_e_ev": 0.098}

## FC(F)/C=C\C=C\c1ccc(C(F)(F)F)cc1

{"conformer": "1", "shape": "F1-C2-C4-C5 123°; C4-C5-C6-C7 -179°; C6-C7-C8-C9 9°; C10-C11-C12-F13 27°", "delta_e_ev": 0.000}
{"conformer": "2", "shape": "F1-C2-C4-C5 146°; C4-C5-C6-C7 39°; C6-C7-C8-C9 -165°; C10-C11-C12-F13 165°", "delta_e_ev": 0.077}
{"conformer": "3", "shape": "F1-C2-C4-C5 57°; C4-C5-C6-C7 50°; C6-C7-C8-C9 17°; C10-C11-C12-F13 -16°", "delta_e_ev": 0.245}